## Conformers (computed, isolated molecules, atoms numbered as in the SMILES, hydrogens last, ±0.004 eV)

### CC(=O)NCSSCc1ccc(C(F)(F)F)cc1

conformer	shape	relative energy (eV)
1	C1-C2-N4-C5 167°; C2-N4-C5-S6 -96°; N4-C5-S6-S7 44°; C5-S6-S7-C8 75°; S6-S7-C8-C9 42°	0.000
2	C1-C2-N4-C5 -177°; C2-N4-C5-S6 87°; N4-C5-S6-S7 170°; C5-S6-S7-C8 90°; S6-S7-C8-C9 -62°	0.035
3	C1-C2-N4-C5 170°; C2-N4-C5-S6 -81°; N4-C5-S6-S7 127°; C5-S6-S7-C8 -86°; S6-S7-C8-C9 -57°	0.037
4	C1-C2-N4-C5 -175°; C2-N4-C5-S6 75°; N4-C5-S6-S7 52°; C5-S6-S7-C8 -93°; S6-S7-C8-C9 -59°	0.067
5	C1-C2-N4-C5 -24°; C2-N4-C5-S6 -68°; N4-C5-S6-S7 -55°; C5-S6-S7-C8 91°; S6-S7-C8-C9 50°	0.072

### Cc1ncc(NS(=O)(=O)c2nccc(F)c2P(C)C)c(F)n1

conformer	shape	relative energy (eV)
1	C4-C5-N6-S7 -68°; C5-N6-S7-O8 51°; N6-S7-C10-N11 115°; C14-C16-P17-C18 75°	0.000
2	C4-C5-N6-S7 -53°; C5-N6-S7-O8 -176°; N6-S7-C10-N11 -10°; C14-C16-P17-C18 63°	0.026
3	C4-C5-N6-S7 54°; C5-N6-S7-O8 174°; N6-S7-C10-N11 31°; C14-C16-P17-C18 134°	0.072
4	C4-C5-N6-S7 54°; C5-N6-S7-O8 176°; N6-S7-C10-N11 18°; C14-C16-P17-C18 -99°	0.108

### N#CCOc1cccc(C=O)c1

conformer	shape	relative energy (eV)
1	C2-C3-O4-C5 -72°; C3-O4-C5-C6 179°; C8-C9-C10-O11 178°	0.000
2	C2-C3-O4-C5 180°; C3-O4-C5-C6 180°; C8-C9-C10-O11 179°	0.012
3	C2-C3-O4-C5 -73°; C3-O4-C5-C6 6°; C8-C9-C10-O11 -179°	0.027
4	C2-C3-O4-C5 180°; C3-O4-C5-C6 0°; C8-C9-C10-O11 0°	0.064
5	C2-C3-O4-C5 -180°; C3-O4-C5-C6 179°; C8-C9-C10-O11 0°	0.068

### COCNC(=O)CC(F)(F)F

conformer	shape	relative energy (eV)
1	C1-O2-C3-N4 70°; O2-C3-N4-C5 -101°; C3-N4-C5-O6 -6°; N4-C5-C7-C8 -59°; C5-C7-C8-F9 -50°	0.000
2	C1-O2-C3-N4 71°; O2-C3-N4-C5 -103°; C3-N4-C5-O6 0°; N4-C5-C7-C8 50°; C5-C7-C8-F9 172°	0.012
3	C1-O2-C3-N4 175°; O2-C3-N4-C5 -92°; C3-N4-C5-O6 -8°; N4-C5-C7-C8 48°; C5-C7-C8-F9 52°	0.082
4	C1-O2-C3-N4 -67°; O2-C3-N4-C5 -68°; C3-N4-C5-O6 172°; N4-C5-C7-C8 -92°; C5-C7-C8-F9 -179°	0.122
5	C1-O2-C3-N4 -179°; O2-C3-N4-C5 -71°; C3-N4-C5-O6 168°; N4-C5-C7-C8 -89°; C5-C7-C8-F9 -57°	0.160

### CN[C@H]1[C@H](N)[C@@H](CN)[C@@H]2[C@H](OC)OC[C@@H]12

conformer	shape	relative energy (eV)
1	C1-N2-C3-C4 159°; C3-C4-N5-H22 62°; C4-C6-C7-N8 -63°; C6-C7-N8-H27 -70°; C9-C10-O11-C12 -178°	0.000
2	C1-N2-C3-C4 167°; C3-C4-N5-H22 62°; C4-C6-C7-N8 -64°; C6-C7-N8-H27 175°; C9-C10-O11-C12 -178°	0.040
3	C1-N2-C3-C4 74°; C3-C4-N5-H22 62°; C4-C6-C7-N8 -178°; C6-C7-N8-H27 -62°; C9-C10-O11-C12 -178°	0.051
4	C1-N2-C3-C4 70°; C3-C4-N5-H22 -168°; C4-C6-C7-N8 -57°; C6-C7-N8-H27 -166°; C9-C10-O11-C12 -177°	0.089
5	C1-N2-C3-C4 159°; C3-C4-N5-H22 -177°; C4-C6-C7-N8 -61°; C6-C7-N8-H27 64°; C9-C10-O11-C12 -178°	0.107

### C#Cc1ncc(CN)cn1

conformer	shape	relative energy (eV)
1	C5-C6-C7-N8 -130°; C6-C7-N8-H15 -175°	0.000
2	C5-C6-C7-N8 -88°; C6-C7-N8-H15 59°	0.018